Conformers (calculated, isolated molecules, atoms numbered as in the SMILES, hydrogens last, ±0.004 eV):

c1noc2c1CCN2CS[C@@H]1SC[C@@H]2CCCCCC[C@H]21

{"conformer": "1", "shape": "C7-N8-C9-S10 82°; N8-C9-S10-C11 82°; C9-S10-C11-S12 58°", "relative_energy_ev": 0.000}
{"conformer": "2", "shape": "C7-N8-C9-S10 76°; N8-C9-S10-C11 84°; C9-S10-C11-S12 69°", "relative_energy_ev": 0.027}
{"conformer": "3", "shape": "C7-N8-C9-S10 75°; N8-C9-S10-C11 -143°; C9-S10-C11-S12 63°", "relative_energy_ev": 0.107}
{"conformer": "4", "shape": "C7-N8-C9-S10 68°; N8-C9-S10-C11 58°; C9-S10-C11-S12 -102°", "relative_energy_ev": 0.108}
{"conformer": "5", "shape": "C7-N8-C9-S10 69°; N8-C9-S10-C11 57°; C9-S10-C11-S12 -103°", "relative_energy_ev": 0.108}

c1noc2c1CCN2CS[C@@H]1SC[C@H]2CCCCCC[C@@H]21

{"conformer": "1", "shape": "C7-N8-C9-S10 54°; N8-C9-S10-C11 70°; C9-S10-C11-S12 -96°", "relative_energy_ev": 0.000}
{"conformer": "2", "shape": "C7-N8-C9-S10 72°; N8-C9-S10-C11 85°; C9-S10-C11-S12 54°", "relative_energy_ev": 0.072}
{"conformer": "3", "shape": "C7-N8-C9-S10 70°; N8-C9-S10-C11 55°; C9-S10-C11-S12 -100°", "relative_energy_ev": 0.111}
{"conformer": "4", "shape": "C7-N8-C9-S10 69°; N8-C9-S10-C11 51°; C9-S10-C11-S12 -157°", "relative_energy_ev": 0.118}
{"conformer": "5", "shape": "C7-N8-C9-S10 68°; N8-C9-S10-C11 54°; C9-S10-C11-S12 -153°", "relative_energy_ev": 0.120}

c1noc2c1NCNCC2

{"conformer": "1", "shape": "differs in other angles", "relative_energy_ev": 0.000}
{"conformer": "2", "shape": "differs in other angles", "relative_energy_ev": 0.104}

c1nocc1CCCc1cnno1

{"conformer": "1", "shape": "C4-C5-C6-C7 103°; C5-C6-C7-C8 -61°; C6-C7-C8-C9 -63°; C7-C8-C9-C10 -97°", "relative_energy_ev": 0.000}
{"conformer": "2", "shape": "C4-C5-C6-C7 67°; C5-C6-C7-C8 57°; C6-C7-C8-C9 57°; C7-C8-C9-C10 -122°", "relative_energy_ev": 0.020}
{"conformer": "3", "shape": "C4-C5-C6-C7 -114°; C5-C6-C7-C8 63°; C6-C7-C8-C9 -180°; C7-C8-C9-C10 116°", "relative_energy_ev": 0.031}
{"conformer": "4", "shape": "C4-C5-C6-C7 -109°; C5-C6-C7-C8 -179°; C6-C7-C8-C9 62°; C7-C8-C9-C10 -121°", "relative_energy_ev": 0.037}
{"conformer": "5", "shape": "C4-C5-C6-C7 -111°; C5-C6-C7-C8 -178°; C6-C7-C8-C9 -179°; C7-C8-C9-C10 3°", "relative_energy_ev": 0.059}